Conformers, computed (isolated molecules, atoms numbered as in the SMILES, hydrogens last, from a machine-learned potential, ±0.4 kJ/mol)

CO[C@@H](O)C(=O)CC(N)=O

conformer: shape, ΔE (kJ/mol)
1: C1-O2-C3-O4 64°; O2-C3-O4-H15 71°; O2-C3-C5-O6 149°; C3-C5-C7-C8 -61°; C5-C7-C8-N9 180°; hydrogen bond O4-H···O10 1.82 Å, 0.0
2: C1-O2-C3-O4 65°; O2-C3-O4-H15 92°; O2-C3-C5-O6 -111°; C3-C5-C7-C8 -150°; C5-C7-C8-N9 -30°; hydrogen bond O4-H···O6 2.08 Å; hydrogen bond N9-H···O6 2.01 Å, 1.1
3: C1-O2-C3-O4 68°; O2-C3-O4-H15 105°; O2-C3-C5-O6 -126°; C3-C5-C7-C8 35°; C5-C7-C8-N9 -142°; hydrogen bond O4-H···O6 2.06 Å, 4.5
4: C1-O2-C3-O4 69°; O2-C3-O4-H15 103°; O2-C3-C5-O6 -125°; C3-C5-C7-C8 30°; C5-C7-C8-N9 -138°; hydrogen bond O4-H···O6 2.06 Å, 4.5
5: C1-O2-C3-O4 66°; O2-C3-O4-H15 106°; O2-C3-C5-O6 -127°; C3-C5-C7-C8 43°; C5-C7-C8-N9 -148°; hydrogen bond O4-H···O6 2.05 Å, 4.5

C#C[C@@H]1CN[C@@H](C(C)C)O[C@]1(CC(=O)C1CCCC1)C(=O)OC

1: N5-C6-C7-C8 -67°; O10-C11-C12-C13 -73°; C11-C12-C13-O14 -107°; C12-C13-C15-C16 54°; O10-C11-C20-O21 13°; C2 on C3 equatorial; C7 on C6 equatorial; C12 on C11 equatorial; C20 on C11 axial, 0.0
2: N5-C6-C7-C8 57°; O10-C11-C12-C13 -42°; C11-C12-C13-O14 140°; C12-C13-C15-C16 -96°; O10-C11-C20-O21 -39°; C2 on C3 equatorial; C7 on C6 equatorial; C12 on C11 equatorial; C20 on C11 axial, 2.1
3: N5-C6-C7-C8 -173°; O10-C11-C12-C13 -69°; C11-C12-C13-O14 -2°; C12-C13-C15-C16 -167°; O10-C11-C20-O21 -34°; C2 on C3 equatorial; C7 on C6 equatorial; C12 on C11 equatorial; C20 on C11 axial, 5.1
4: N5-C6-C7-C8 -68°; O10-C11-C12-C13 -161°; C11-C12-C13-O14 21°; C12-C13-C15-C16 139°; O10-C11-C20-O21 -114°; C2 on C3 equatorial; C7 on C6 equatorial; C12 on C11 equatorial; C20 on C11 axial, 5.4
5: N5-C6-C7-C8 -174°; O10-C11-C12-C13 -63°; C11-C12-C13-O14 -23°; C12-C13-C15-C16 65°; O10-C11-C20-O21 -30°; C2 on C3 equatorial; C7 on C6 equatorial; C12 on C11 equatorial; C20 on C11 axial, 8.3

C#C[C@@H]1CN[C@H](C(C)C)O[C@@]1(CC(=O)C1CCCC1)C(=O)OC

1: N5-C6-C7-C8 -179°; O10-C11-C12-C13 171°; C11-C12-C13-O14 -1°; C12-C13-C15-C16 -169°; O10-C11-C20-O21 106°; C2 on C3 axial; C7 on C6 equatorial; C12 on C11 equatorial; C20 on C11 axial, 0.0
2: N5-C6-C7-C8 -59°; O10-C11-C12-C13 65°; C11-C12-C13-O14 54°; C12-C13-C15-C16 56°; O10-C11-C20-O21 5°; C2 on C3 axial; C7 on C6 equatorial; C12 on C11 equatorial; C20 on C11 axial, 1.5
3: N5-C6-C7-C8 -175°; O10-C11-C12-C13 174°; C11-C12-C13-O14 -8°; C12-C13-C15-C16 -164°; O10-C11-C20-O21 99°; hydrogen bond N5-H···O21 2.28 Å, 18.5
4: N5-C6-C7-C8 -62°; O10-C11-C12-C13 60°; C11-C12-C13-O14 -60°; C12-C13-C15-C16 57°; O10-C11-C20-O21 151°; C2 on C3 axial; C7 on C6 equatorial; C12 on C11 equatorial; C20 on C11 axial, 19.1
5: N5-C6-C7-C8 178°; O10-C11-C12-C13 165°; C11-C12-C13-O14 -34°; C12-C13-C15-C16 -169°; O10-C11-C20-O21 112°, 29.7

CC(=O)CCC(=N)OCc1ccncc1

1: C1-C2-C4-C5 149°; C2-C4-C5-C6 -76°; C4-C5-C6-N7 -151°; C5-C6-O8-C9 176°; C6-O8-C9-C10 -173°, 0.0
2: C1-C2-C4-C5 -169°; C2-C4-C5-C6 74°; C4-C5-C6-N7 -94°; C5-C6-O8-C9 -177°; C6-O8-C9-C10 179°, 2.3
3: C1-C2-C4-C5 -169°; C2-C4-C5-C6 74°; C4-C5-C6-N7 -94°; C5-C6-O8-C9 -178°; C6-O8-C9-C10 176°, 2.6
4: C1-C2-C4-C5 168°; C2-C4-C5-C6 -75°; C4-C5-C6-N7 94°; C5-C6-O8-C9 177°; C6-O8-C9-C10 -174°, 3.5
5: C1-C2-C4-C5 179°; C2-C4-C5-C6 -179°; C4-C5-C6-N7 120°; C5-C6-O8-C9 -180°; C6-O8-C9-C10 179°, 4.2